Geometry (computed, gas phase, Å, at the energy minimum)

26
C10H9F4NO2
C 0.2423 1.1456 0.1664
C 1.3681 -0.7994 0.5428
H 2.1498 -1.4716 0.2148
H -1.3305 1.6907 1.5199
H -0.9809 -0.3817 2.9190
H -0.6011 2.8390 -2.7043
C -2.2620 0.7992 -2.9947
H 1.7292 -3.6532 1.0965
H 1.9253 -4.0945 2.8079
C 0.0986 2.3364 -0.7447
C 1.9085 -3.2714 2.1014
C 0.6104 -1.0829 1.6764
F -3.3815 0.1941 -2.6493
O -1.6768 1.2679 -1.8868
H 2.8769 -2.7712 2.0966
C -0.4351 1.9482 -2.1009
F -1.4915 -0.0785 -3.6477
F -2.5567 1.7693 -3.8676
F -0.7406 3.2754 -0.1767
C -0.3813 -0.1748 2.0442
O 0.1270 -2.5120 3.4778
H 1.0771 2.7979 -0.8848
C -0.5731 0.9616 1.2786
C 0.8218 -2.3098 2.5037
H 0.2794 1.2831 -2.5835
N 1.1968 0.2922 -0.2052
SMILES: CC(=O)c1ccc([C@H](F)COC(F)(F)F)nc1

23
C11H7F3O2
H -1.9639 -2.9133 1.5907
C -0.7295 -0.5753 0.3869
H -3.1297 -2.2017 0.4805
H 2.4856 2.4157 -1.0290
C 0.9900 2.4837 0.5369
F 2.0912 4.5123 0.6452
F 1.4125 3.6658 2.5110
C -1.3170 -2.8727 -0.4583
H 0.6434 -2.3729 -2.1411
O 0.0169 1.6634 1.0203
H 2.0870 -0.3552 -2.3438
C 0.0841 0.5360 0.2526
O -1.1148 -3.7669 -1.2542
H -2.8755 -3.9604 0.4805
C 0.5137 -1.5295 -1.4789
C 1.3133 -0.4101 -1.5917
C 1.0938 0.6508 -0.7042
C 1.1189 3.8025 1.2167
F -0.0098 4.5095 1.1410
C -2.3917 -2.9959 0.5919
C -0.4993 -1.6206 -0.5030
H -1.4970 -0.6141 1.1448
C 1.6780 1.9488 -0.4949
SMILES: CC(=O)c1ccc2cc(C(F)(F)F)oc2c1

16
C4H9NOS
H 0.5964 1.6784 -2.3219
O 1.5405 0.9310 1.4747
H 1.7954 1.0001 -1.2161
H -2.3016 -1.0139 2.0197
N 0.8476 -0.2906 1.3930
C -0.0078 -0.2775 0.4418
C 0.7950 0.8689 -1.6220
C -0.2409 0.8663 -0.4964
H -0.3433 -2.3393 0.8692
H -0.8137 -1.8426 -0.7647
H -1.2472 0.7758 -0.9044
H -0.1870 1.8018 0.0571
S -2.5370 -1.3277 0.7412
H 0.7718 -0.0687 -2.1774
H 2.1211 0.7795 2.2231
C -0.7893 -1.5414 0.2831
SMILES: CC/C(CS)=N\O